Geometry, calculated (isolated molecules, Å, at the energy minimum)

C/N=C(\CCN)c1ccc(N)cc1, C10H15N3

28
C/N=C(\CCN)c1ccc(N)cc1
C 0.0516 -0.4335 -0.4641
H 2.6696 -1.0750 2.6638
N 2.0479 -0.3053 0.7978
H 0.7973 2.2234 1.3498
H 0.5638 -0.3826 2.9668
N -1.8889 -0.6939 -4.1991
C 2.8037 -0.1902 2.0369
H -0.1173 3.1031 2.3599
H -3.0022 -1.0884 -1.8184
H 3.8589 -0.1151 1.7891
H -2.7246 -1.2537 -4.2117
C -1.9477 -0.8466 -1.7801
H 1.8019 0.0030 -1.6039
C 0.7488 -0.2302 -1.6613
H 2.5145 0.6877 2.6158
H -1.2873 -0.9097 -4.9760
C 0.1183 -0.3306 -2.8870
C -0.0614 -0.2208 2.0929
H -1.4358 1.2826 1.3873
C 0.7695 -0.3346 0.8348
H 0.6775 -0.1610 -3.7984
C -0.7179 1.1547 2.2042
H -1.8912 -0.9063 0.3416
H -0.8344 -0.9899 2.0980
C -1.2428 -0.6461 -2.9650
C -1.3077 -0.7372 -0.5519
N 0.3095 2.1947 2.2378
H -1.2737 1.2014 3.1407

Rotational constants (GHz): 1.577, 0.440, 0.387

C/N=C(/CCN)c1ccccc1, C10H14N2

26
C/N=C(/CCN)c1ccccc1
C 0.7576 1.5925 -0.8074
H 1.5986 0.5599 3.3894
H 0.5907 -3.0125 -1.8059
C 0.9024 -0.5137 0.5403
C -1.2610 0.6966 0.1521
N -0.7663 -2.7234 -0.1626
C 0.1183 0.6186 -0.0407
C 1.3626 -1.5610 -0.4377
C -1.3420 2.7213 -1.1554
H 2.0122 -1.1035 -1.1887
H 1.9466 -2.2968 0.1159
H -1.7542 -0.0779 0.7232
C 0.1935 -2.2317 -1.1487
H -0.3186 -1.5036 -1.7799
H -1.4788 -3.2860 -0.6067
H 0.5380 3.4007 -1.9397
H -3.0557 1.7970 -0.2508
C 0.7549 0.3234 2.7434
H -1.9063 3.5371 -1.5846
C -1.9869 1.7439 -0.4042
H -0.2993 -3.3137 0.5145
N 1.1881 -0.6657 1.7725
C 0.0319 2.6442 -1.3566
H -0.0159 -0.1241 3.3715
H 0.3625 1.2455 2.3111
H 1.8271 1.5328 -0.9641

Rotational constants (GHz): 1.289, 0.710, 0.609

C/N=C(\CCN)c1ccccc1, C10H14N2

26
C/N=C(\CCN)c1ccccc1
H 1.5561 -1.1293 2.6882
C -0.3988 0.5281 1.6375
C 0.6734 0.0748 -3.2106
H -0.3672 -2.1421 1.1701
C -1.5095 -0.5212 1.6636
C 0.6233 0.2280 0.5655
C -0.4502 0.8241 -3.5533
C 2.2408 -0.4791 2.1428
H 1.2885 -0.3614 -3.9852
H -2.2029 -0.2741 2.4670
C 0.2272 0.4393 -0.8583
H -2.1073 1.9623 -2.8037
H 0.0823 0.5535 2.6115
H 2.3422 0.4573 2.6959
C 1.0085 -0.1150 -1.8791
C -1.2344 1.3771 -2.5506
N -0.9433 -1.8393 1.9471
H -1.5263 1.6267 -0.4530
H 1.8808 -0.6870 -1.5999
H -1.6820 -2.5230 2.0395
H -0.7093 0.9735 -4.5919
H 3.2185 -0.9508 2.1038
H -0.8370 1.5115 1.4649
N 1.7961 -0.2331 0.7784
C -0.9004 1.1827 -1.2130
H -2.0690 -0.4836 0.7229

Rotational constants (GHz): 1.592, 0.616, 0.515

C/N=C(/CCO)C(=O)OC, C6H11NO3

21
C/N=C(/CCO)C(=O)OC
C -0.3375 -0.7070 -0.9642
C 1.1207 1.1170 0.0664
H -0.6145 -0.7576 -3.5770
N -0.0482 -0.4718 1.4628
H -1.6154 -1.3217 2.5031
H -0.3381 -2.4366 2.0446
C 1.8644 1.5402 1.3213
C -0.9372 -1.5960 1.6984
O -0.2517 -1.8786 -1.2278
H -1.8542 0.5277 -3.5094
H 0.4452 1.2683 2.5542
H -2.1703 -1.0782 -2.7933
C -1.4193 -0.3193 -2.9936
H -1.5090 -1.9143 0.8278
H 1.8357 0.8605 -0.7209
H 2.4569 0.6989 1.6928
H 2.5476 2.3518 1.0785
O 0.9968 2.0248 2.3234
H 0.5223 1.9472 -0.3149
O -0.9042 0.2057 -1.7612
C 0.2098 -0.0610 0.2888

Rotational constants (GHz): 2.053, 0.834, 0.663

C/N=C(\CCO)C(=O)OC, C6H11NO3

21
C/N=C(\CCO)C(=O)OC
O -0.4112 1.9592 2.0449
H -2.0599 -2.2174 1.0407
C 0.5685 0.9486 1.9986
H 0.7451 -1.1710 1.7275
H -1.7839 -3.3320 -0.3047
H -0.5832 2.2053 1.1282
H 1.6798 1.9467 -2.5337
H 0.9109 0.8053 3.0221
C 0.0249 -0.3798 1.4909
H -0.4946 -3.0137 0.8657
C -1.3247 -2.5677 0.3135
N -0.8683 -1.4826 -0.5401
C 1.0229 1.2017 -2.9742
H 0.1093 1.6827 -3.3119
H 1.4336 1.2633 1.4062
O 0.7153 0.1799 -2.0152
H -0.8820 -0.6128 2.0522
C 0.1031 0.6151 -0.9235
C -0.2773 -0.5014 0.0147
O -0.1419 1.7830 -0.7103
H 1.5133 0.6874 -3.7916

Rotational constants (GHz): 1.432, 1.142, 0.699